Vibrations (calculated, gas phase, harmonic)

CC(=O)Nc1ncc(F)cn1, C6H6FN3O

Harmonic vibrations (cm^-1): 44, 61, 154, 157, 202, 315, 372, 385, 405, 424, 520, 553, 564, 611, 655, 704, 805, 807, 852, 952, 966, 978, 1035, 1050, 1066, 1200, 1252, 1280, 1324, 1358, 1412, 1418, 1460, 1476, 1483, 1535, 1623, 1658, 1766, 3072, 3149, 3179, 3192, 3193, 3603
Zero-point energy: 77.6 kcal/mol
Entropy at 298.15 K (vibrations below 60 cm^-1 counted as 60): 404.9 J/(mol K)
Rotational constants (GHz): 3.553, 0.579, 0.499

CC(=O)Nc1ncc(O)cn1, C6H7N3O2

Harmonic vibrations (cm^-1): 42, 62, 154, 154, 197, 278, 312, 376, 388, 402, 421, 525, 554, 564, 618, 662, 700, 803, 809, 854, 931, 968, 972, 1035, 1051, 1066, 1167, 1246, 1261, 1309, 1333, 1363, 1415, 1425, 1461, 1483, 1501, 1534, 1628, 1660, 1761, 3071, 3148, 3150, 3178, 3187, 3606, 3838
Zero-point energy: 85.2 kcal/mol
Entropy at 298.15 K (vibrations below 60 cm^-1 counted as 60): 411.3 J/(mol K)
Rotational constants (GHz): 3.561, 0.590, 0.508

CC(=O)Nc1ncc(OC(C)=O)cn1, C8H9N3O3

Harmonic vibrations (cm^-1): 26, 44, 50, 63, 86, 104, 159, 183, 201, 293, 325, 384, 405, 420, 429, 531, 553, 565, 586, 597, 653, 707, 716, 800, 816, 847, 913, 965, 971, 983, 1027, 1036, 1055, 1066, 1072, 1204, 1243, 1262, 1269, 1326, 1359, 1411, 1414, 1419, 1458, 1472, 1480, 1483, 1487, 1536, 1621, 1654, 1765, 1831, 3069, 3072, 3144, 3150, 3179, 3186, 3187, 3196, 3603
Zero-point energy: 108.8 kcal/mol
Entropy at 298.15 K (vibrations below 60 cm^-1 counted as 60): 489.7 J/(mol K)
Rotational constants (GHz): 2.574, 0.287, 0.270

CC(=O)Oc1cnc(Br)nc1, C6H5BrN2O2

Harmonic vibrations (cm^-1): 40, 52, 78, 90, 153, 241, 260, 356, 396, 406, 420, 507, 586, 594, 634, 727, 776, 842, 912, 959, 976, 1026, 1053, 1072, 1175, 1198, 1241, 1263, 1269, 1406, 1411, 1433, 1480, 1487, 1594, 1624, 1834, 3069, 3145, 3188, 3193, 3213
Zero-point energy: 67.7 kcal/mol
Entropy at 298.15 K (vibrations below 60 cm^-1 counted as 60): 432.6 J/(mol K)
Rotational constants (GHz): 3.647, 0.301, 0.286

CC(=O)Oc1cnc(C#N)nc1, C7H5N3O2

Harmonic vibrations (cm^-1): 42, 55, 82, 94, 142, 176, 283, 310, 373, 418, 460, 491, 548, 556, 593, 632, 661, 758, 805, 854, 911, 962, 979, 1026, 1054, 1072, 1217, 1236, 1268, 1274, 1292, 1412, 1414, 1461, 1479, 1486, 1600, 1624, 1838, 2298, 3069, 3145, 3188, 3194, 3216
Zero-point energy: 73.0 kcal/mol
Entropy at 298.15 K (vibrations below 60 cm^-1 counted as 60): 431.7 J/(mol K)
Rotational constants (GHz): 3.669, 0.457, 0.423

CC(=O)Oc1cnc(C(=O)O)nc1, C7H6N2O4

Harmonic vibrations (cm^-1): 38, 53, 78, 84, 95, 155, 212, 288, 330, 378, 421, 424, 501, 529, 584, 593, 646, 692, 699, 716, 776, 840, 856, 915, 961, 981, 1027, 1056, 1072, 1161, 1218, 1239, 1269, 1284, 1303, 1399, 1412, 1425, 1479, 1482, 1486, 1610, 1627, 1837, 1857, 3070, 3145, 3189, 3189, 3223, 3662
Zero-point energy: 83.7 kcal/mol
Entropy at 298.15 K (vibrations below 60 cm^-1 counted as 60): 452.1 J/(mol K)
Rotational constants (GHz): 2.777, 0.376, 0.342